**Tautomeric equilibria, computed (gas phase, 298.15 K, ±3 kJ/mol)**

tautomer A,tautomer B,ΔH (A to B) (kJ/mol),ΔG (A to B) (kJ/mol),B at equilibrium (%)
CC(=O)Nc1nc(C#N)cc(C(C)(C)C)n1,CC(=O)N=c1nc(C#N)cc(C(C)(C)C)[nH]1,47,47,<1
CC(=O)Nc1nc(C#N)cc(C(C)(C)C)n1,C=C(O)N=c1nc(C#N)cc(C(C)(C)C)[nH]1,146,147,<1
CC(=O)Nc1nc(C#N)cc(C(C)(C)C)n1,CC(=O)N=c1nc(C(C)(C)C)cc(C#N)[nH]1,57,56,<1
CC(=O)Nc1nc(C#N)cc(C(C)(C)C)n1,CC(O)=Nc1nc(C#N)cc(C(C)(C)C)n1,34,35,<1